Enthalpies of isomers, computed (isolated molecules, 298.15 K):

**C9H13F (±0.8 kJ/mol)**

isomer: relative enthalpy (kJ/mol)
- C=CC/C(=C/CF)C1CC1: 0
- C=CC/C(=C\CF)C1CC1: 0

**C18H26FNO (±1.3 kJ/mol)**

- C#C[C@H]1CC[C@@](C=C)(C(=O)[C@@H](C)C2(F)CCCCC2)NC1: 17
- C#C[C@H]1CC[C@@](C=C)(C(=O)[C@H](C)C2(F)CCCCC2)NC1: 8
- C#C[C@H]1CC[C@](C=C)(C(=O)[C@@H](C)C2(F)CCCCC2)NC1: 0
- C#C[C@H]1CC[C@](C=C)(C(=O)[C@H](C)C2(F)CCCCC2)NC1: 18

**C5H9NO4 (±1.9 kJ/mol)**

- CC(=O)NCC(=O)OCO: 0
- NCCOC(=O)CC(=O)O: 2
- CC(C)OC(=O)C[N+](=O)[O-]: 298
- COCOC(=O)CC(N)=O: 37
- CC(=O)OCC(=O)OCN: 22

**C14H28N2OS (±1.2 kJ/mol)**

- CN[C@H]1SCCC[C@H]1OC[C@@H]1CCCC[C@H]1CN: 4
- CN[C@H]1SCCC[C@@H]1OC[C@@H]1CCCC[C@H]1CN: 0
- CN[C@H]1SCCC[C@H]1OC[C@H]1CCCC[C@H]1CN: 23
- CN[C@H]1SCCC[C@H]1OC[C@@H]1CCCC[C@@H]1CN: 7

**C4H9NO (±0.7 kJ/mol)**

- C[N@]1C[C@@H]1CO: 22
- C[N@]1C[C@H]1CO: 0

**C17H25F3N2O2 (±1.4 kJ/mol)**

- C[C@H]1C[C@H](C(C)(C)CC(=O)/N=C/[C@H]2C[C@@H](C(F)(F)F)[C@H]2C=O)CN1: 6
- C[C@H]1C[C@H](C(C)(C)CC(=O)/N=C/[C@@H]2C[C@@H](C(F)(F)F)[C@H]2C=O)CN1: 6
- C[C@H]1C[C@H](C(C)(C)CC(=O)/N=C\[C@H]2C[C@H](C(F)(F)F)[C@H]2C=O)CN1: 8
- C[C@H]1C[C@H](C(C)(C)CC(=O)/N=C/[C@@H]2C[C@H](C(F)(F)F)[C@H]2C=O)CN1: 0